## Computed reaction thermochemistry (gas phase, 298.15 K, from a machine-learned potential, ±0.7 kcal/mol)

reaction: heat of reaction (kcal/mol) | ΔG (kcal/mol)
COC(=O)N(P(C)C)C(F)(F)F + water, O -> CP(C)N(C(=O)O)C(F)(F)F + methanol, CO: 5.0 | 3.9
CCCN + Cc1cccc(C(=O)O)c1 -> NCCCc1cccc(C(=O)O)c1 + methane, C: -3.8 | -0.4
NC1CN(S)CC(Cl)O1 + hydrogen chloride, Cl -> NC1CN(S)CCO1 + chlorine, ClCl: 28.6 | 28.0
CN(Cc1ccc(C#N)cc1)CC(O)CC(=O)O -> CN(C=CCC(=O)O)Cc1ccc(C#N)cc1 + water, O: 8.2 | -3.6
CNC(=O)c1cccc(NC(=O)CC(=O)O)c1 + water, O -> O=C(O)CC(=O)Nc1cccc(C(=O)O)c1 + methylamine, CN: 6.4 | 5.8
CN(CN)C(=O)C(Cl)C(C)(C)C + hydrogen chloride, Cl -> CN(CN)C(=O)CC(C)(C)C + chlorine, ClCl: 27.9 | 27.0